# Reaction thermochemistry (computed, gas phase, 298.15 K, ±3 kJ/mol)

| reaction | type | heat of reaction (kJ/mol) |
| --- | --- | --- |
| O=C(CCO)Nc1cccc(Br)c1 + C = CCC(=O)Nc1cccc(Br)c1 + CO | exchange of groups with methane | 32.8 |
| O=C(CCO)Nc1cccc(Br)c1 = C=CC(=O)Nc1cccc(Br)c1 + O | loss of water | 43.6 |
| O=C(CCO)Nc1cccc(Br)c1 + ClCl = O=C(CCO)Nc1ccc(Cl)c(Br)c1 + Cl | chlorination of the aromatic ring | -112.4 |
| O=C(CCO)Nc1cccc(Br)c1 + C = CC(=O)Nc1cccc(Br)c1 + CCO | exchange of groups with methane | 21.0 |
| O=C(CCO)Nc1cccc(Br)c1 + Cl = O=C(CCO)Nc1cccc(Cl)c1 + Br | exchange of bromine for chlorine | 4.5 |
| O=C(CCO)Nc1cccc(Br)c1 + O[N+](=O)[O-] = O=C(CCO)Nc1cc(Br)cc([N+](=O)[O-])c1 + O | nitration of the aromatic ring with nitric acid | -121.8 |
| O=C(CCO)Nc1cccc(Br)c1 = O=CCC(=O)Nc1cccc(Br)c1 + [H][H] | loss of hydrogen from the alcohol | 78.9 |
| O=C(CCO)Nc1cccc(Br)c1 + O[N+](=O)[O-] = O=C(CCO)Nc1cccc(Br)c1[N+](=O)[O-] + O | nitration of the aromatic ring with nitric acid | -98.0 |